Geometry (calculated, isolated molecules, Å, at the energy minimum)

CC(C)C[C@H](C)[C@@H]1CNCC[C@H]1C(=O)Nc1ccc2[nH]ccc2n1, C19H28N4O:

Rotational constants (GHz): 0.388, 0.136, 0.114

52
CC(C)C[C@H](C)[C@@H]1CNCC[C@H]1C(=O)Nc1ccc2[nH]ccc2n1
C -1.51 3.28 1.46
C -0.63 2.79 0.32
C 0.73 2.35 0.86
C -1.35 1.67 -0.44
C -0.59 1.09 -1.63
C -0.35 2.16 -2.70
C -1.26 -0.15 -2.25
C -2.67 0.09 -2.78
N -3.26 -1.07 -3.44
C -3.24 -2.24 -2.58
C -1.87 -2.57 -2.02
C -1.29 -1.36 -1.29
C 0.11 -1.65 -0.80
O 1.00 -2.02 -1.56
N 0.29 -1.45 0.54
C 1.47 -1.48 1.30
C 2.71 -1.90 0.77
C 3.82 -1.88 1.59
C 3.65 -1.44 2.89
N 4.51 -1.29 3.95
C 3.81 -0.81 5.03
C 2.50 -0.64 4.70
C 2.37 -1.04 3.33
N 1.28 -1.05 2.54
H -1.04 4.10 2.00
H -2.48 3.62 1.10
H -1.69 2.47 2.18
H -0.47 3.63 -0.36
H 1.42 2.07 0.06
H 1.19 3.15 1.43
H 0.62 1.49 1.52
H -1.56 0.88 0.29
H -2.32 2.05 -0.77
H 0.40 0.77 -1.29
H 0.11 1.72 -3.59
H 0.32 2.94 -2.34
H -1.28 2.64 -3.00
H -0.63 -0.45 -3.09
H -3.33 0.36 -1.95
H -2.68 0.93 -3.48
H -2.74 -1.26 -4.29
H -3.94 -2.06 -1.76
H -3.63 -3.09 -3.15
H -1.18 -2.85 -2.82
H -1.93 -3.42 -1.33
H -1.94 -1.12 -0.44
H -0.50 -1.12 1.07
H 2.75 -2.23 -0.25
H 4.79 -2.20 1.21
H 5.49 -1.50 3.94
H 4.32 -0.62 5.96
H 1.71 -0.28 5.35

CC(C)C[C@H](C)[C@H]1CSCOCC[C@H]1O, C12H24O2S:

Rotational constants (GHz): 0.703, 0.363, 0.331

39
CC(C)C[C@H](C)[C@H]1CSCOCC[C@H]1O
C -1.40 -3.48 1.07
C -0.80 -2.08 1.08
C -0.32 -1.71 2.48
C -1.83 -1.08 0.55
C -1.39 0.39 0.48
C -2.53 1.24 -0.07
C -0.06 0.60 -0.27
C -0.18 0.07 -1.71
S 1.15 0.45 -2.88
C 2.61 -0.21 -2.04
O 2.86 0.31 -0.76
C 2.92 1.73 -0.68
C 1.87 2.25 0.28
C 0.40 2.08 -0.14
O 0.07 2.88 -1.26
H -2.26 -3.53 1.75
H -1.74 -3.76 0.08
H -0.67 -4.22 1.41
H 0.06 -2.08 0.41
H 0.20 -0.75 2.49
H -1.16 -1.64 3.17
H 0.37 -2.47 2.86
H -2.72 -1.13 1.19
H -2.16 -1.40 -0.44
H -1.20 0.72 1.51
H -2.85 0.89 -1.06
H -2.25 2.29 -0.16
H -3.40 1.17 0.58
H 0.69 -0.01 0.24
H -1.05 0.50 -2.19
H -0.31 -1.01 -1.69
H 3.43 -0.01 -2.73
H 2.50 -1.28 -1.91
H 3.92 1.99 -0.30
H 2.81 2.18 -1.66
H 2.04 3.31 0.43
H 2.00 1.75 1.24
H -0.18 2.51 0.68
H 0.54 2.53 -2.02

CC(C)C[C@H](C)[C@H]1CSCOCC[C@@H]1O, C12H24O2S:

Rotational constants (GHz): 0.950, 0.331, 0.279

39
CC(C)C[C@H](C)[C@H]1CSCOCC[C@@H]1O
C -0.48 -1.46 -2.73
C 0.92 -0.86 -2.52
C 1.58 -0.64 -3.88
C 0.90 0.46 -1.73
C 1.13 0.36 -0.21
C 2.54 -0.16 0.06
C 0.07 -0.47 0.54
C 0.44 -0.73 2.00
S 0.73 0.77 2.99
C -0.83 0.75 3.93
O -1.97 0.50 3.17
C -2.35 1.52 2.25
C -1.63 1.49 0.90
C -1.36 0.08 0.34
O -2.34 -0.86 0.76
H -0.41 -2.37 -3.32
H -1.10 -0.75 -3.28
H -0.98 -1.69 -1.80
H 1.52 -1.59 -1.97
H 2.61 -0.30 -3.76
H 1.59 -1.56 -4.47
H 1.03 0.11 -4.45
H -0.04 0.98 -1.94
H 1.69 1.10 -2.11
H 1.09 1.38 0.18
H 2.63 -1.23 -0.13
H 3.26 0.35 -0.58
H 2.85 0.02 1.09
H 0.04 -1.47 0.08
H 1.35 -1.32 2.04
H -0.34 -1.30 2.49
H -0.88 1.71 4.44
H -0.79 -0.05 4.67
H -3.41 1.35 2.09
H -2.23 2.50 2.72
H -0.70 2.05 0.96
H -2.28 2.03 0.21
H -1.51 0.14 -0.74
H -2.34 -0.85 1.73

CC(C)C[C@H](C)[C@@H]1CSCOCC[C@H]1O, C12H24O2S:

Rotational constants (GHz): 0.893, 0.296, 0.255

39
CC(C)C[C@H](C)[C@@H]1CSCOCC[C@H]1O
C 0.78 -1.12 -4.00
C 1.45 -1.00 -2.63
C 2.59 0.01 -2.69
C 0.41 -0.63 -1.58
C 0.93 -0.47 -0.15
C 1.60 -1.75 0.35
C -0.15 -0.01 0.85
C -1.36 -0.97 0.88
S -1.80 -1.61 2.51
C -2.31 -0.12 3.40
O -1.29 0.83 3.52
C -1.57 2.07 2.89
C -1.74 1.98 1.38
C -0.55 1.45 0.59
O 0.58 2.30 0.79
H 0.35 -0.16 -4.30
H 1.50 -1.42 -4.76
H -0.03 -1.85 -3.98
H 1.87 -1.98 -2.38
H 3.28 -0.23 -3.50
H 2.20 1.02 -2.87
H 3.16 0.04 -1.76
H -0.38 -1.39 -1.60
H -0.06 0.31 -1.90
H 1.68 0.32 -0.15
H 2.47 -2.00 -0.25
H 1.92 -1.65 1.38
H 0.92 -2.61 0.30
H 0.30 -0.05 1.84
H -2.24 -0.54 0.40
H -1.14 -1.88 0.33
H -2.59 -0.49 4.39
H -3.20 0.31 2.93
H -0.73 2.71 3.13
H -2.46 2.52 3.33
H -2.63 1.41 1.13
H -1.93 3.00 1.03
H -0.79 1.57 -0.46
H 0.96 2.09 1.64

CC(C)C[C@H](C)N(C(=O)c1cnccc1CCO)c1nnc(Cl)[nH]1, C16H22ClN5O2:

Rotational constants (GHz): 0.256, 0.162, 0.119

46
CC(C)C[C@H](C)N(C(=O)c1cnccc1CCO)c1nnc(Cl)[nH]1
C -3.99 1.60 0.04
C -2.85 1.16 -0.87
C -1.96 2.35 -1.22
C -2.07 0.03 -0.20
C -0.88 -0.47 -1.02
C -1.25 -1.04 -2.39
N -0.07 -1.43 -0.22
C 1.18 -1.12 0.24
O 1.77 -1.82 1.06
C 1.84 0.12 -0.28
C 2.18 0.21 -1.63
N 2.83 1.23 -2.17
C 3.16 2.23 -1.34
C 2.88 2.23 0.02
C 2.21 1.15 0.59
C 1.95 1.11 2.06
C 3.21 0.76 2.85
O 3.87 -0.39 2.37
C -0.67 -2.64 0.16
N -1.85 -3.04 -0.23
N -2.08 -4.28 0.35
C -1.02 -4.55 1.04
Cl -0.76 -5.96 1.95
N -0.09 -3.57 0.97
H -4.63 0.76 0.30
H -4.60 2.37 -0.43
H -3.59 2.01 0.97
H -3.29 0.78 -1.80
H -1.45 2.71 -0.33
H -2.56 3.17 -1.61
H -1.20 2.11 -1.97
H -2.75 -0.80 0.00
H -1.69 0.39 0.76
H -0.22 0.37 -1.17
H -1.62 -0.22 -3.02
H -0.38 -1.46 -2.87
H -2.02 -1.80 -2.31
H 1.91 -0.60 -2.31
H 3.68 3.06 -1.79
H 3.18 3.07 0.63
H 1.59 2.08 2.40
H 1.17 0.38 2.29
H 2.95 0.65 3.91
H 3.92 1.59 2.77
H 3.22 -1.01 2.03
H 0.82 -3.47 1.40